# Isomers (calculated, gas phase, 298.15 K, ±0.009 eV)

## C4H8ClNO2

| isomer | enthalpy above the lowest of these (eV) |
| --- | --- |
| OC/C(CCCl)=N\O | 0.035 |
| OC/C(CCCl)=N/O | 0.000 |

## C10H17NO3S

| isomer | enthalpy above the lowest of these (eV) |
| --- | --- |
| CS[C@@H]1CC[C@@H](C(=O)O)[C@H](NC(C)=O)C1 | 0.042 |
| CS[C@@H]1CC[C@@H](C(=O)O)[C@@H](NC(C)=O)C1 | 0.028 |
| CS[C@@H]1CC[C@H](C(=O)O)[C@@H](NC(C)=O)C1 | 0.017 |
| CS[C@@H]1CC[C@H](C(=O)O)[C@H](NC(C)=O)C1 | 0.000 |